# Bond lengths and angles (calculated, isolated molecules, atoms numbered as in the SMILES, hydrogens last)

## CC(=O)CC#CCC(N)=O

| bond | length (Å) |
| --- | --- |
| C1-C2 | 1.504 |
| C2=O3 | 1.209 |
| C2-C4 | 1.527 |
| C4-C5 | 1.453 |
| C5#C6 | 1.205 |
| C6-C7 | 1.457 |
| C7-C8 | 1.532 |
| C8-N9 | 1.348 |
| C8=O10 | 1.217 |

| angle | value (degrees) |
| --- | --- |
| C1-C2-O3 | 122.3 |
| C1-C2-C4 | 115.6 |
| O3-C2-C4 | 122.1 |
| C2-C4-C5 | 111.7 |
| C4-C5-C6 | 172.9 |
| C5-C6-C7 | 173.3 |
| C6-C7-C8 | 114.5 |
| C7-C8-N9 | 116.6 |
| C7-C8-O10 | 119.5 |
| N9-C8-O10 | 123.9 |

## CC(=O)CC#CCC1CCC1

| bond | length (Å) |
| --- | --- |
| C1-C2 | 1.504 |
| C2=O3 | 1.209 |
| C2-C4 | 1.528 |
| C4-C5 | 1.460 |
| C5#C6 | 1.207 |
| C6-C7 | 1.463 |
| C7-C8 | 1.525 |
| C8-C9 | 1.545 |
| C9-C10 | 1.545 |
| C10-C11 | 1.545 |
| C11-C8 | 1.544 |

| angle | value (degrees) |
| --- | --- |
| C1-C2-O3 | 122.5 |
| C1-C2-C4 | 117.6 |
| O3-C2-C4 | 119.9 |
| C2-C4-C5 | 114.2 |
| C4-C5-C6 | 178.6 |
| C5-C6-C7 | 177.9 |
| C6-C7-C8 | 112.7 |
| C7-C8-C9 | 119.4 |
| C7-C8-C11 | 119.1 |
| C9-C8-C11 | 88.4 |
| C8-C9-C10 | 88.3 |
| C9-C10-C11 | 88.4 |
| C10-C11-C8 | 88.3 |

## CC(=O)CC#CCCN

| bond | length (Å) |
| --- | --- |
| C1-C2 | 1.506 |
| C2=O3 | 1.207 |
| C2-C4 | 1.527 |
| C4-C5 | 1.454 |
| C5#C6 | 1.206 |
| C6-C7 | 1.460 |
| C7-C8 | 1.539 |
| C8-N9 | 1.451 |

| angle | value (degrees) |
| --- | --- |
| C1-C2-O3 | 122.4 |
| C1-C2-C4 | 115.1 |
| O3-C2-C4 | 122.4 |
| C2-C4-C5 | 112.7 |
| C4-C5-C6 | 175.5 |
| C5-C6-C7 | 173.1 |
| C6-C7-C8 | 110.3 |
| C7-C8-N9 | 115.6 |

## CC(=O)CC#CCCl

| bond | length (Å) |
| --- | --- |
| C1-C2 | 1.502 |
| C2=O3 | 1.208 |
| C2-C4 | 1.529 |
| C4-C5 | 1.458 |
| C5#C6 | 1.205 |
| C6-C7 | 1.451 |
| C7-Cl8 | 1.793 |

| angle | value (degrees) |
| --- | --- |
| C1-C2-O3 | 122.9 |
| C1-C2-C4 | 117.2 |
| O3-C2-C4 | 119.8 |
| C2-C4-C5 | 113.5 |
| C4-C5-C6 | 177.6 |
| C5-C6-C7 | 179.4 |
| C6-C7-Cl8 | 111.2 |

## CC(=O)CC#CCO

| bond | length (Å) |
| --- | --- |
| C1-C2 | 1.502 |
| C2=O3 | 1.208 |
| C2-C4 | 1.529 |
| C4-C5 | 1.459 |
| C5#C6 | 1.207 |
| C6-C7 | 1.465 |
| C7-O8 | 1.418 |

| angle | value (degrees) |
| --- | --- |
| C1-C2-O3 | 122.8 |
| C1-C2-C4 | 117.5 |
| O3-C2-C4 | 119.7 |
| C2-C4-C5 | 114.2 |
| C4-C5-C6 | 178.4 |
| C5-C6-C7 | 177.8 |
| C6-C7-O8 | 112.8 |

## CC(=O)CC#CS

| bond | length (Å) |
| --- | --- |
| C1-C2 | 1.503 |
| C2=O3 | 1.208 |
| C2-C4 | 1.529 |
| C4-C5 | 1.458 |
| C5#C6 | 1.209 |
| C6-S7 | 1.689 |

| angle | value (degrees) |
| --- | --- |
| C1-C2-O3 | 122.9 |
| C1-C2-C4 | 117.3 |
| O3-C2-C4 | 119.8 |
| C2-C4-C5 | 114.3 |
| C4-C5-C6 | 177.9 |
| C5-C6-S7 | 174.9 |